**Bonds broken and formed, computed (isolated molecules, 298.15 K, bond dissociation enthalpies in kcal/mol, machine-learned potential, ±0.5 kcal/mol)**

COC(=O)CNCBr + hydrogen fluoride (F) → COC(=O)CNF + bromomethane (CBr)
Broken: N-C in COC(=O)CNCBr 87.9, F-H in hydrogen fluoride (F) 136.3
Formed: N-F in COC(=O)CNF 70.1, C-H in bromomethane (CBr) 100.6
ΔH = 224.2 - 170.7 = 53.5 kcal/mol

C1=CN(C2CC2)CC1 + hydrogen peroxide (OO) → hydroxycyclopropane (OC1CC1) + ON1C=CCC1
Broken: C-N in C1=CN(C2CC2)CC1 75.9, O-O in hydrogen peroxide (OO) 50.1
Formed: C-O in hydroxycyclopropane (OC1CC1) 102.7, N-O in ON1C=CCC1 45.5
ΔH = 126.0 - 148.2 = -22.2 kcal/mol

NC[SiH3] + chloromethane (CCl) → C[SiH2]CN + hydrogen chloride (Cl)
Broken: Si-H in NC[SiH3] 92.6, C-Cl in chloromethane (CCl) 83.6
Formed: Si-C in C[SiH2]CN 90.7, H-Cl in hydrogen chloride (Cl) 103.0
ΔH = 176.2 - 193.7 = -17.5 kcal/mol

CCn1cnnc1 + hydrogen sulfide (S) → CCS + c1nnc[nH]1
Broken: C-N in CCn1cnnc1 88.6, S-H in hydrogen sulfide (S) 90.9
Formed: C-S in CCS 74.3, N-H in c1nnc[nH]1 103.4
ΔH = 179.5 - 177.7 = 1.8 kcal/mol